## Isomers (calculated, isolated molecules, 298.15 K)

### C13H16N6O5 (±4 kJ/mol)

{"isomer": "CCOc1[nH]ncc1N(C)[C@@H](O)OC(=O)c1cncnc1/C=N/O", "delta_h_relative_to_the_lowest_isomer_listed_kj_per_mol": 0.0}
{"isomer": "CC(=O)NCCOc1cnnc(C(=O)Oc2nnoc2N(C)C)c1", "delta_h_relative_to_the_lowest_isomer_listed_kj_per_mol": 31.7}
{"isomer": "CCC(=O)c1n[nH]c(C(=O)[C@@H]2COCC[C@@H]2COc2nnon2)n1", "delta_h_relative_to_the_lowest_isomer_listed_kj_per_mol": 64.4}
{"isomer": "CO[C@@H](N)[C@@H](Cc1ncncc1/C=N\\O)OCC(=O)c1nnco1", "delta_h_relative_to_the_lowest_isomer_listed_kj_per_mol": 75.9}
{"isomer": "Cc1cc(C(=O)O)c(Oc2n[nH]cc2[N+](=O)[O-])c(N(C)CNN)c1", "delta_h_relative_to_the_lowest_isomer_listed_kj_per_mol": 149.5}

### C7H14N2O3S (±1 kJ/mol)

{"isomer": "NS(=O)(=O)[C@@H]1COC[C@H]2NCC[C@@H]12", "delta_h_relative_to_the_lowest_isomer_listed_kj_per_mol": 0.0}
{"isomer": "NS(=O)(=O)[C@@H]1COC[C@@H]2NCC[C@@H]21", "delta_h_relative_to_the_lowest_isomer_listed_kj_per_mol": 6.6}
{"isomer": "NS(=O)(=O)[C@@H]1COC[C@@H]2NCC[C@H]21", "delta_h_relative_to_the_lowest_isomer_listed_kj_per_mol": 8.2}
{"isomer": "NS(=O)(=O)[C@@H]1COC[C@H]2NCC[C@H]12", "delta_h_relative_to_the_lowest_isomer_listed_kj_per_mol": 21.7}

### C12H19ClO2Si (±3 kJ/mol)

{"isomer": "CO[C@@](O)(C[Si](C)(C)C)c1ccc(Cl)cc1", "delta_h_relative_to_the_lowest_isomer_listed_kj_per_mol": 0.0}
{"isomer": "C[Si](C)(C)[C@@H](O)[C@@H](O)Cc1ccc(Cl)cc1", "delta_h_relative_to_the_lowest_isomer_listed_kj_per_mol": 6.6}
{"isomer": "C[Si](C)(C)COCOCc1ccc(Cl)cc1", "delta_h_relative_to_the_lowest_isomer_listed_kj_per_mol": 75.7}

### C12H17NO (±1 kJ/mol)

{"isomer": "O[C@@H](c1ccccc1)[C@@H]1CCCCN1", "delta_h_relative_to_the_lowest_isomer_listed_kj_per_mol": 0.0}
{"isomer": "O[C@@H](c1ccccc1)[C@H]1CCCCN1", "delta_h_relative_to_the_lowest_isomer_listed_kj_per_mol": 4.2}